Vibrations, calculated (gas phase, harmonic):

C[C@H](CN1CCCC1)[C@H](O)c1ocnc1O, C11H18N2O3

Harmonic vibrations (cm^-1): 20, 27, 54, 82, 95, 114, 146, 199, 213, 225, 252, 283, 322, 355, 372, 394, 427, 440, 522, 566, 626, 633, 639, 649, 709, 725, 776, 796, 837, 869, 874, 902, 910, 919, 948, 954, 961, 983, 992, 1060, 1068, 1081, 1097, 1117, 1129, 1148, 1160, 1170, 1196, 1202, 1227, 1238, 1264, 1280, 1298, 1303, 1324, 1327, 1330, 1335, 1343, 1356, 1374, 1389, 1401, 1418, 1432, 1480, 1492, 1496, 1505, 1512, 1513, 1514, 1526, 1544, 1561, 1693, 2951, 2955, 2959, 3028, 3035, 3043, 3065, 3072, 3080, 3096, 3100, 3114, 3115, 3134, 3134, 3283, 3321, 3678
Zero-point energy: 771 kJ/mol
Entropy at 298.15 K (vibrations below 60 cm^-1 counted as 60): 514.9 J/(mol K)
Rotational constants (GHz): 0.829, 0.385, 0.320

CCc1ncon1, C4H6N2O

Harmonic vibrations (cm^-1): 67, 166, 216, 344, 411, 626, 657, 752, 804, 899, 912, 975, 978, 1009, 1093, 1110, 1153, 1283, 1301, 1347, 1394, 1418, 1487, 1507, 1512, 1538, 1608, 3050, 3064, 3115, 3132, 3140, 3277
Zero-point energy: 271 kJ/mol
Entropy at 298.15 K (vibrations below 60 cm^-1 counted as 60): 333.2 J/(mol K)
Rotational constants (GHz): 7.214, 1.994, 1.712

O=C(O)CC(=O)OO[N+](=O)[O-], C3H3NO7

Harmonic vibrations (cm^-1): 30, 49, 53, 83, 111, 154, 298, 336, 373, 398, 493, 522, 575, 634, 655, 692, 730, 809, 811, 863, 904, 972, 983, 1128, 1169, 1255, 1316, 1334, 1411, 1457, 1791, 1830, 1882, 3091, 3150, 3768
Zero-point energy: 216 kJ/mol
Entropy at 298.15 K (vibrations below 60 cm^-1 counted as 60): 433.0 J/(mol K)
Rotational constants (GHz): 3.491, 0.522, 0.505

C=CO[C@H](/C=C/CCO)[N+](=O)[O-], C7H11NO4

Harmonic vibrations (cm^-1): 27, 56, 66, 80, 108, 119, 149, 174, 233, 260, 277, 324, 360, 374, 440, 518, 538, 619, 707, 732, 751, 837, 854, 867, 895, 918, 974, 988, 997, 1036, 1076, 1099, 1131, 1154, 1190, 1234, 1250, 1296, 1317, 1323, 1360, 1362, 1385, 1392, 1413, 1417, 1454, 1479, 1518, 1630, 1683, 1729, 3021, 3035, 3082, 3104, 3109, 3162, 3176, 3178, 3231, 3273, 3846
Zero-point energy: 481 kJ/mol
Entropy at 298.15 K (vibrations below 60 cm^-1 counted as 60): 481.1 J/(mol K)
Rotational constants (GHz): 1.654, 0.411, 0.377

C[Si](C)(C)CC(=O)OCS, C6H14O2SSi

Harmonic vibrations (cm^-1): 21, 57, 64, 118, 121, 143, 159, 170, 176, 182, 218, 222, 267, 288, 340, 357, 460, 570, 647, 683, 687, 694, 706, 721, 728, 742, 795, 819, 826, 867, 876, 879, 907, 1026, 1085, 1114, 1162, 1271, 1291, 1295, 1301, 1303, 1366, 1451, 1456, 1458, 1461, 1468, 1470, 1471, 1477, 1773, 2714, 3028, 3028, 3030, 3067, 3108, 3111, 3112, 3113, 3115, 3116, 3118, 3134, 3179
Zero-point energy: 504 kJ/mol
Entropy at 298.15 K (vibrations below 60 cm^-1 counted as 60): 498.4 J/(mol K)
Rotational constants (GHz): 1.621, 0.539, 0.510